Reaction enthalpies from bond strengths (calculated, isolated molecules, 298.15 K, bond dissociation enthalpies in kJ/mol, ±2 kJ/mol)

NCNC(=O)NC(=O)O + [H][H] -> NC(=O)NC(=O)O + CN
Broken: N-C in NCNC(=O)NC(=O)O 395, H-H in [H][H] 435
Formed: N-H in NC(=O)NC(=O)O 478, C-H in CN 388
ΔH = 830 - 866 = -36 kJ/mol

NCNC(=O)NCC(=O)O + CCl -> CCNC(=O)NCC(=O)O + NCl
Broken: C-N in NCNC(=O)NCC(=O)O 348, C-Cl in CCl 350
Formed: C-C in CCNC(=O)NCC(=O)O 351, N-Cl in NCl 256
ΔH = 698 - 607 = 91 kJ/mol